**Bond strengths (computed, gas phase, 298.15 K, ±1.8 kJ/mol)**

O=CCC(F)(F)F:

| bond | radicals formed | bond dissociation enthalpy (kJ/mol) |
| --- | --- | --- |
| C-F | O=CC[C](F)F + fluorine atom, [F] | 530 |
| C-H | O=C[CH]C(F)(F)F + hydrogen atom, [H] | 405 |
| C-C | [CH2]C=O + F[C](F)F | 380 |
| C-H | O=[C]CC(F)(F)F + hydrogen atom, [H] | 377 |
| C-C | formyl radical, [CH]=O + [CH2]C(F)(F)F | 348 |

O=CCC(F)F:

| bond | radicals formed | bond dissociation enthalpy (kJ/mol) |
| --- | --- | --- |
| C-F | O=CC[CH]F + fluorine atom, [F] | 504 |
| C-H | O=CC[C](F)F + hydrogen atom, [H] | 426 |
| C-H | O=C[CH]C(F)F + hydrogen atom, [H] | 397 |
| C-H | O=[C]CC(F)F + hydrogen atom, [H] | 377 |
| C-C | [CH2]C=O + F[CH]F | 363 |
| C-C | formyl radical, [CH]=O + [CH2]C(F)F | 350 |

O=CCC1CC1:

| bond | radicals formed | bond dissociation enthalpy (kJ/mol) |
| --- | --- | --- |
| C-H | O=CCC1[CH]C1 + hydrogen atom, [H] | 455 |
| C-H | O=CC[C]1CC1 + hydrogen atom, [H] | 444 |
| C-C | [CH2]C=O + [CH]1CC1 | 382 |
| C-H | O=[C]CC1CC1 + hydrogen atom, [H] | 372 |
| C-H | O=C[CH]C1CC1 + hydrogen atom, [H] | 362 |
| C-C | formyl radical, [CH]=O + [CH2]C1CC1 | 336 |

O=CCC1CO1:

| bond | radicals formed | bond dissociation enthalpy (kJ/mol) |
| --- | --- | --- |
| C-H | O=CCC1[CH]O1 + hydrogen atom, [H] | 435 |
| C-H | O=CC[C]1CO1 + hydrogen atom, [H] | 431 |
| C-H | O=C[CH]C1CO1 + hydrogen atom, [H] | 375 |
| C-H | O=[C]CC1CO1 + hydrogen atom, [H] | 374 |
| C-C | [CH2]C=O + [CH]1CO1 | 370 |
| C-C | formyl radical, [CH]=O + [CH2]C1CO1 | 336 |

O=CCS:

| bond | radicals formed | bond dissociation enthalpy (kJ/mol) |
| --- | --- | --- |
| C-H | O=[C]CS + hydrogen atom, [H] | 375 |
| S-H | O=CC[S] + hydrogen atom, [H] | 366 |
| C-H | O=C[CH]S + hydrogen atom, [H] | 337 |
| C-C | formyl radical, [CH]=O + [CH2]S | 321 |
| C-S | [CH2]C=O + sulfanyl radical, [SH] | 281 |

O=CC[N+](=O)[O-]:

| bond | radicals formed | bond dissociation enthalpy (kJ/mol) |
| --- | --- | --- |
| C-H | O=C[CH][N+](=O)[O-] + hydrogen atom, [H] | 393 |
| C-H | O=[C]C[N+](=O)[O-] + hydrogen atom, [H] | 379 |
| C-C | formyl radical, [CH]=O + [CH2][N+](=O)[O-] | 331 |
| C-N | [CH2]C=O + O=[N+][O-] | 207 |

O=CCc1ccco1:

| bond | radicals formed | bond dissociation enthalpy (kJ/mol) |
| --- | --- | --- |
| C-H | O=CCc1cc[c]o1 + hydrogen atom, [H] | 502 |
| C-H | O=CCc1c[c]co1 + hydrogen atom, [H] | 502 |
| C-H | O=CCc1[c]cco1 + hydrogen atom, [H] | 502 |
| C-C | [CH2]C=O + [c]1ccco1 | 435 |
| C-H | O=[C]Cc1ccco1 + hydrogen atom, [H] | 377 |
| C-H | O=C[CH]c1ccco1 + hydrogen atom, [H] | 325 |
| C-C | formyl radical, [CH]=O + [CH2]c1ccco1 | 281 |

O=CCc1cccs1:

| bond | radicals formed | bond dissociation enthalpy (kJ/mol) |
| --- | --- | --- |
| C-H | O=CCc1cc[c]s1 + hydrogen atom, [H] | 493 |
| C-H | O=CCc1c[c]cs1 + hydrogen atom, [H] | 483 |
| C-H | O=CCc1[c]ccs1 + hydrogen atom, [H] | 483 |
| C-C | [CH2]C=O + [c]1cccs1 | 418 |
| C-H | O=[C]Cc1cccs1 + hydrogen atom, [H] | 375 |
| C-H | O=C[CH]c1cccs1 + hydrogen atom, [H] | 329 |
| C-C | formyl radical, [CH]=O + [CH2]c1cccs1 | 284 |